Bonds broken and formed, calculated (gas phase, 298.15 K, bond dissociation enthalpies in kcal/mol, ±0.5 kcal/mol)

CC(C)(C)COCCO + hydrogen ([H][H]) → methane (C) + CC(C)COCCO
Broken: C-C in CC(C)(C)COCCO 88.5, H-H in hydrogen ([H][H]) 104.1
Formed: C-H in methane (C) 104.7, C-H in CC(C)COCCO 97.8
ΔH = 192.6 - 202.5 = -9.9 kcal/mol